**Conformers, calculated (gas phase, atoms numbered as in the SMILES, hydrogens last, ±0.004 eV)**

**O=C(Nc1nc(NS(=O)(=O)c2csnn2)n[nH]1)c1cnn[nH]1**

conformer: shape, energy above the lowest (eV)
- 1: O1-C2-N3-C4 0°; C2-N3-C4-N5 179°; N5-C6-N7-S8 -168°; C6-N7-S8-O9 169°; N7-S8-C11-C12 -120°; hydrogen bond N17-H···O1 2.13 Å, 0.000
- 2: O1-C2-N3-C4 -1°; C2-N3-C4-N5 -179°; N5-C6-N7-S8 165°; C6-N7-S8-O9 -168°; N7-S8-C11-C12 120°; hydrogen bond N17-H···O1 2.13 Å, 0.001
- 3: O1-C2-N3-C4 0°; C2-N3-C4-N5 -178°; N5-C6-N7-S8 10°; C6-N7-S8-O9 170°; N7-S8-C11-C12 -127°; hydrogen bond N17-H···O1 2.13 Å, 0.024
- 4: O1-C2-N3-C4 -2°; C2-N3-C4-N5 -179°; N5-C6-N7-S8 49°; C6-N7-S8-O9 162°; N7-S8-C11-C12 -89°; hydrogen bond N17-H···O1 2.14 Å, 0.118

**CP(C)/C(Cc1ccc([N+](=O)[O-])cc1)=N\O**

- 1: C1-P2-C4-C5 114°; P2-C4-C5-C6 -80°; C4-C5-C6-C7 139°; C8-C9-N10-O11 0°; C4-N15-O16-H29 -174°, 0.000
- 2: C1-P2-C4-C5 23°; P2-C4-C5-C6 63°; C4-C5-C6-C7 -141°; C8-C9-N10-O11 2°; C4-N15-O16-H29 -177°, 0.003